Isomers, computed (isolated molecules, 298.15 K):

**C8H12O2 (±0.8 kJ/mol)**

isomer: enthalpy above the lowest of these (kJ/mol)
C=C[C@@H]1CO[C@@H](C(C)=O)C1: 0
C=C[C@@H]1CO[C@H](C(C)=O)C1: 0

**C11H19F2NO3 (±1.1 kJ/mol)**

CC(=O)N[C@@]1(C)C[C@@H](C(F)F)CO[C@@H]1CCO: 1
CC(=O)N[C@@]1(C)C[C@@H](C(F)F)CO[C@H]1CCO: 12
CC(=O)N[C@@]1(C)C[C@H](C(F)F)CO[C@H]1CCO: 0
CC(=O)N[C@@]1(C)C[C@H](C(F)F)CO[C@@H]1CCO: 16

**C10H8ClNO (±2 kJ/mol)**

C#C[C@@H](Cl)NC(=O)c1ccccc1: 24
C#Cc1cccc(C(=O)NCCl)c1: 0

**C15H18 (±1 kJ/mol)**

C(=C/c1cccc(C2CC2)c1)/CC1CC1: 9
C(=C\c1cccc(C2CC2)c1)/CC1CC1: 0

**C7H12F3OP (±0.9 kJ/mol)**

CP(C)[C@@H]1CC[C@H]1OC(F)(F)F: 0
CP(C)[C@@H]1CC[C@@H]1OC(F)(F)F: 2

**C15H24BN3O4S (±1.4 kJ/mol)**

Cc1ccnnc1NC(=O)[C@@]1(C)OCC[C@H](C(C)(C)CB(O)O)S1: 6
Cc1ccnnc1NC(=O)[C@@]1(C)OCC[C@@H](C(C)(C)CB(O)O)S1: 0